Reaction thermochemistry (calculated, gas phase, 298.15 K, ±4 kJ/mol):

| reaction | reaction enthalpy (kJ/mol) |
| --- | --- |
| CS(=O)(=O)C(Cl)=C(C#CC#N)Oc1onnc1F + Br = CS(=O)(=O)C(Br)=C(C#CC#N)Oc1onnc1F + Cl | -8.7 |
| CC(C#Cc1nnon1)CC(COC(N)=O)S(C)(=O)=O = CS(=O)(=O)C(COC(N)=O)C1CC1C#Cc1nnon1 + [H][H] | 152.9 |